Conformers (computed, gas phase, atoms numbered as in the SMILES, hydrogens last, machine-learned potential, ±0.1 kcal/mol)

C[C@@H]1CC[C@H]2CCCO[C@@]21O

{"conformer": "1", "shape": "O9-C10-O11-H27 -66°; C4 on C5 equatorial; O11 on C10 axial; C2 on C10 equatorial", "energy_above_the_lowest_kcal_per_mol": 0.00}
{"conformer": "2", "shape": "O9-C10-O11-H27 82°; C4 on C5 equatorial; O11 on C10 axial; C2 on C10 equatorial", "energy_above_the_lowest_kcal_per_mol": 2.28}
{"conformer": "3", "shape": "O9-C10-O11-H27 -54°", "energy_above_the_lowest_kcal_per_mol": 4.03}
{"conformer": "4", "shape": "O9-C10-O11-H27 52°", "energy_above_the_lowest_kcal_per_mol": 5.97}

CC(C)(Br)[C@@]1(C(N)=O)CCC[C@@H]([Si](C)(C)CF)C1

{"conformer": "1", "shape": "C1-C2-C5-C6 42°; C2-C5-C6-N7 84°; C5-C6-N7-H25 -170°; C11-C12-Si13-C14 -62°; C12-Si13-C16-F17 59°; C2 on C5 equatorial; C6 on C5 axial; Si13 on C12 equatorial", "energy_above_the_lowest_kcal_per_mol": 0.00}
{"conformer": "2", "shape": "C1-C2-C5-C6 -52°; C2-C5-C6-N7 -96°; C5-C6-N7-H25 170°; C11-C12-Si13-C14 84°; C12-Si13-C16-F17 -50°; C2 on C5 equatorial; C6 on C5 axial; Si13 on C12 equatorial", "energy_above_the_lowest_kcal_per_mol": 0.35}
{"conformer": "3", "shape": "C1-C2-C5-C6 41°; C2-C5-C6-N7 84°; C5-C6-N7-H25 -20°; C11-C12-Si13-C14 53°; C12-Si13-C16-F17 179°; C2 on C5 equatorial; C6 on C5 axial; Si13 on C12 equatorial", "energy_above_the_lowest_kcal_per_mol": 0.78}
{"conformer": "4", "shape": "C1-C2-C5-C6 -64°; C2-C5-C6-N7 -94°; C5-C6-N7-H25 178°; C11-C12-Si13-C14 -169°; C12-Si13-C16-F17 70°; C2 on C5 equatorial; C6 on C5 axial; Si13 on C12 equatorial", "energy_above_the_lowest_kcal_per_mol": 2.00}
{"conformer": "5", "shape": "C1-C2-C5-C6 -66°; C2-C5-C6-N7 80°; C5-C6-N7-H25 176°; C11-C12-Si13-C14 -41°; C12-Si13-C16-F17 -53°; C2 on C5 equatorial; C6 on C5 axial; Si13 on C12 equatorial", "energy_above_the_lowest_kcal_per_mol": 4.05}

CC(C)(Br)[C@@]1(C(N)=O)CCC[C@H]([Si](C)(C)CF)C1

{"conformer": "1", "shape": "C1-C2-C5-C6 43°; C2-C5-C6-N7 86°; C5-C6-N7-H25 -19°; C11-C12-Si13-C14 -44°; C12-Si13-C16-F17 -180°; C2 on C5 equatorial; C6 on C5 axial; Si13 on C12 axial", "energy_above_the_lowest_kcal_per_mol": 0.00}
{"conformer": "2", "shape": "C1-C2-C5-C6 -165°; C2-C5-C6-N7 -81°; C5-C6-N7-H25 -1°; C11-C12-Si13-C14 66°; C12-Si13-C16-F17 63°; C2 on C5 equatorial; C6 on C5 axial; Si13 on C12 axial", "energy_above_the_lowest_kcal_per_mol": 0.79}
{"conformer": "3", "shape": "C1-C2-C5-C6 -174°; C2-C5-C6-N7 97°; C5-C6-N7-H25 -24°; C11-C12-Si13-C14 -54°; C12-Si13-C16-F17 -53°", "energy_above_the_lowest_kcal_per_mol": 1.41}
{"conformer": "4", "shape": "C1-C2-C5-C6 -39°; C2-C5-C6-N7 -82°; C5-C6-N7-H25 169°; C11-C12-Si13-C14 -174°; C12-Si13-C16-F17 179°", "energy_above_the_lowest_kcal_per_mol": 2.32}
{"conformer": "5", "shape": "C1-C2-C5-C6 160°; C2-C5-C6-N7 75°; C5-C6-N7-H25 -173°; C11-C12-Si13-C14 172°; C12-Si13-C16-F17 176°; C2 on C5 axial; C6 on C5 equatorial; Si13 on C12 equatorial", "energy_above_the_lowest_kcal_per_mol": 3.00}